Enthalpies of homolysis (calculated, gas phase, 298.15 K, ±2 kJ/mol)

**NCCC(F)F**

bond: radicals formed, enthalpy of homolysis (kJ/mol)
C-F: NCC[CH]F + [F], 510.4
C-H: NC[CH]C(F)F + [H], 427.5
C-H: NCC[C](F)F + [H], 425.1
N-H: [NH]CCC(F)F + [H], 417.1
C-C: [CH2]CN + F[CH]F, 404.8
C-H: N[CH]CC(F)F + [H], 386.1
C-N: [NH2] + [CH2]CC(F)F, 360.7
C-C: [CH2]N + [CH2]C(F)F, 357.1

**CC(=Cc1cccs1)c1ccc(C#N)cc1**

C-C: CC(=Cc1cccs1)c1cc[c]cc1 + [C]#N, 560.6
C-C: [CH]=C(C)c1ccc(C#N)cc1 + [c]1cccs1, 509.4
C-H: CC(=Cc1cc[c]s1)c1ccc(C#N)cc1 + [H], 492.0
C-H: CC(=Cc1c[c]cs1)c1ccc(C#N)cc1 + [H], 483.8
C-H: CC(=Cc1[c]ccs1)c1ccc(C#N)cc1 + [H], 478.2
C-H: CC(=Cc1cccs1)c1c[c]c(C#N)cc1 + [H], 478.1
C-C: C[C]=Cc1cccs1 + N#Cc1cc[c]cc1, 472.5
C-H: CC(=Cc1cccs1)c1[c]cc(C#N)cc1 + [H], 472.3
C-H: CC(=[C]c1cccs1)c1ccc(C#N)cc1 + [H], 419.7
C-C: [CH3] + N#Cc1ccc([C]=Cc2cccs2)cc1, 386.4
C-H: [CH2]C(=Cc1cccs1)c1ccc(C#N)cc1 + [H], 349.2

**CCN(N)c1ccc(C(C)(C)C)cn1**

C-H: CCN(N)c1[c]cc(C(C)(C)C)cn1 + [H], 464.4
C-H: CCN(N)c1c[c]c(C(C)(C)C)cn1 + [H], 463.2
C-H: CCN(N)c1ccc(C(C)(C)C)[c]n1 + [H], 442.7
C-H: [CH2]C(C)(C)c1ccc(N(N)CC)nc1 + [H], 427.8
C-H: [CH2]CN(N)c1ccc(C(C)(C)C)cn1 + [H], 425.8
C-C: CCN(N)c1cc[c]cn1 + C[C](C)C, 419.6
C-H: C[CH]N(N)c1ccc(C(C)(C)C)cn1 + [H], 387.0
C-N: CC[N]N + CC(C)(C)c1cc[c]nc1, 341.6
C-C: [CH3] + [CH2]N(N)c1ccc(C(C)(C)C)cn1, 340.4
N-H: CCN([NH])c1ccc(C(C)(C)C)cn1 + [H], 328.6
C-C: CCN(N)c1ccc([C](C)C)cn1 + [CH3], 317.7
C-N: [CH2]C + CC(C)(C)c1ccc([N]N)nc1, 242.0
N-N: CC[N]c1ccc(C(C)(C)C)cn1 + [NH2], 238.8

**c1cc2[nH]nnc2cn1**

C-H: [c]1cncc2nn[nH]c12 + [H], 478.1
C-H: [c]1cc2[nH]nnc2cn1 + [H], 454.2
C-H: [c]1nccc2[nH]nnc12 + [H], 451.0
N-H: c1cc2c(cn1)N=N[N]2 + [H], 441.4